**Geometry, calculated (gas phase, Å, at the energy minimum)**

49
C15H26FN3O4
H -0.027 0.437 2.680
H 1.420 0.336 1.135
H 3.824 -0.057 -2.708
H 1.832 1.667 -2.705
C 0.205 0.591 -0.922
H 1.701 2.891 1.361
C 3.377 0.014 0.313
C -4.179 -0.832 0.037
C 3.127 -0.947 -0.855
H -4.789 0.065 -3.004
H 3.970 -1.627 -0.969
C -1.935 -0.240 1.980
H -1.102 1.781 0.103
H 0.969 -1.520 2.388
H -2.616 -1.069 2.186
H -1.326 -1.110 0.140
H -5.597 0.239 -0.902
H -2.751 1.050 -2.192
C -1.713 -0.144 0.470
C -4.291 -0.538 -2.249
O 3.538 2.266 1.926
O 5.010 -1.050 1.643
F -3.452 1.405 0.068
C -0.639 -0.466 2.732
O 2.909 -1.154 2.383
N 1.461 1.296 -0.693
H -0.155 0.924 -1.903
H 4.249 0.632 0.094
C -2.928 0.049 -1.803
H -3.821 -1.866 0.035
H -2.408 0.673 2.349
C -3.015 0.102 -0.277
N -0.698 0.857 0.169
H -2.101 -0.587 -2.114
H -4.147 -1.536 -2.664
H 2.253 -1.555 -0.615
H 5.128 -1.571 2.447
C 2.355 1.258 -1.841
H 0.331 -0.500 -0.969
H 3.187 1.932 -1.629
C 2.893 -0.150 -2.148
N -5.133 -0.649 -1.051
O 0.039 -1.564 2.140
C 2.143 0.890 0.534
C 3.704 -0.765 1.558
H -0.855 -0.668 3.785
C 2.490 2.121 1.342
H 2.193 -0.690 -2.787
H -4.631 -0.620 1.003
SMILES: O=C[C@@H]1[C@@H](C(=O)O)CCCN1CN[C@@H](CCO)[C@@]1(F)CCNC1